## Geometry and vibrations (computed, gas phase, Å, at the energy minimum)

### CN(C)[C@@H]1N[C@H]1c1ccccc1, C10H14N2

Frequencies (harmonic, cm-1): 37, 69, 90, 126, 227, 228, 245, 272, 294, 376, 401, 412, 463, 500, 548, 615, 627, 710, 760, 812, 851, 862, 886, 929, 946, 990, 1006, 1017, 1032, 1046, 1055, 1066, 1096, 1123, 1132, 1144, 1172, 1185, 1196, 1217, 1232, 1257, 1280, 1325, 1328, 1353, 1369, 1442, 1454, 1477, 1491, 1496, 1505, 1507, 1522, 1538, 1632, 1656, 2960, 2962, 3048, 3082, 3084, 3130, 3132, 3152, 3168, 3181, 3191, 3200, 3207, 3501
Zero-point energy: 590 kJ/mol
Entropy at 298.15 K (vibrations below 60 cm^-1 counted as 60): 437.0 J/(mol K)
Rotational constants (GHz): 2.394, 0.472, 0.432

26
C10H14N2
C 3.0541 1.2854 -1.3658
N 1.6157 1.4125 -1.1760
C 1.3059 2.5819 -0.3672
C 1.0906 0.2315 -0.5683
N 0.8102 -0.9106 -1.4271
C -0.3142 -0.1395 -0.8539
C -1.1671 -0.8182 0.1516
C -2.3928 -0.2569 0.5079
C -3.1914 -0.8576 1.4746
C -2.7713 -2.0295 2.0941
C -1.5518 -2.5967 1.7385
C -0.7538 -1.9970 0.7713
H 3.5923 1.1956 -0.4112
H 3.4286 2.1616 -1.8916
H 3.2668 0.4024 -1.9649
H 1.6672 3.4757 -0.8726
H 1.7707 2.5355 0.6281
H 0.2279 2.6617 -0.2415
H 1.5011 -0.0440 0.4055
H 0.9381 -0.6101 -2.3884
H -0.8261 0.5385 -1.5262
H -2.7247 0.6521 0.0220
H -4.1420 -0.4157 1.7387
H -3.3926 -2.5007 2.8425
H -1.2252 -3.5139 2.2086
H 0.1838 -2.4440 0.4714

### CN(C)[C@@H]1N[C@H]1c1ccco1, C8H12N2O

Frequencies (harmonic, cm-1): 49, 74, 91, 128, 219, 242, 254, 291, 311, 401, 418, 463, 543, 606, 685, 735, 743, 810, 852, 877, 890, 899, 934, 954, 1025, 1032, 1061, 1070, 1101, 1119, 1127, 1147, 1180, 1186, 1232, 1238, 1260, 1288, 1288, 1334, 1349, 1422, 1438, 1446, 1482, 1493, 1503, 1509, 1522, 1559, 1651, 2944, 2948, 3041, 3077, 3085, 3126, 3138, 3187, 3260, 3270, 3294, 3505
Zero-point energy: 511 kJ/mol
Entropy at 298.15 K (vibrations below 60 cm^-1 counted as 60): 422.9 J/(mol K)
Rotational constants (GHz): 2.972, 0.569, 0.544

23
C8H12N2O
C 1.2937 0.8297 -2.8171
N 1.3998 0.1493 -1.5375
C 1.5692 -1.2822 -1.7095
C 0.2535 0.4139 -0.7342
N 0.2181 1.7308 -0.1150
C 0.4174 0.5326 0.7316
C -0.6405 0.0997 1.6460
C -0.6216 -0.4476 2.8879
C -1.9906 -0.6624 3.2544
C -2.7321 -0.2236 2.2116
O -1.9269 0.2468 1.2165
H 1.1648 1.8950 -2.6421
H 2.2096 0.6749 -3.3848
H 0.4481 0.4606 -3.4177
H 1.6563 -1.7586 -0.7341
H 0.7276 -1.7451 -2.2473
H 2.4806 -1.4737 -2.2729
H -0.6999 0.0160 -1.0908
H -0.7499 2.0233 -0.0279
H 1.4211 0.4428 1.1217
H 0.2563 -0.6682 3.4683
H -2.3668 -1.0815 4.1701
H -3.7878 -0.1726 2.0227

### COC(=O)[C@@H]1N[C@H]1B(O)O, C4H8BNO4

Frequencies (harmonic, cm-1): 54, 80, 94, 129, 154, 196, 219, 275, 343, 387, 436, 523, 562, 658, 710, 731, 754, 831, 850, 905, 936, 1026, 1040, 1052, 1083, 1103, 1160, 1187, 1204, 1219, 1256, 1278, 1325, 1401, 1447, 1479, 1497, 1507, 1508, 1785, 3070, 3154, 3165, 3187, 3193, 3491, 3752, 3858
Zero-point energy: 366 kJ/mol
Entropy at 298.15 K (vibrations below 60 cm^-1 counted as 60): 421.6 J/(mol K)
Rotational constants (GHz): 3.034, 0.633, 0.592

18
C4H8BNO4
C -0.0917 3.4275 0.1728
O -0.6043 2.0880 0.1794
C 0.2931 1.1574 0.5114
O 1.4419 1.3905 0.7996
C -0.2930 -0.2085 0.4808
N 0.4328 -1.2346 1.2130
C 0.5064 -1.2391 -0.2634
B -0.2704 -2.4356 -0.9114
O -0.9742 -3.2713 -0.1055
O -0.2522 -2.6109 -2.2573
H 0.2637 3.6958 1.1638
H -0.9232 4.0556 -0.1224
H 0.7273 3.5112 -0.5360
H -1.3711 -0.2671 0.5008
H 1.2749 -0.8051 1.5861
H 1.4172 -0.8508 -0.7018
H -0.8089 -3.0288 0.8145
H -0.7684 -3.3743 -2.5244